# Reaction thermochemistry (calculated, isolated molecules, 298.15 K, from a machine-learned potential, ±0.5 kcal/mol)

reaction: type, reaction enthalpy (kcal/mol), ΔG (kcal/mol)
OB(O)N1C=CNC=C1 + Br = OB(O)N1C=CNCC1Br: addition of hydrogen bromide to the C=C bond, -17.6, -6.5
OB(O)N1C=CNC=C1 + O = OB(O)N1C=CNCC1O: addition of water to the C=C bond, -14.5, -2.6
[SiH3]N1C=CNC=C1 + O = OC1CNC=CN1[SiH3]: addition of water to the C=C bond, -15.3, -2.9
[SiH3]N1C=CNC=C1 + Br = [SiH3]N1C=CNC(Br)C1: addition of hydrogen bromide to the C=C bond, -19.2, -8.1
BrC1=CC1 + Cl = ClC1(Br)CC1: addition of hydrogen chloride to the C=C bond, -36.9, -25.6
BrC1=CC1 + Cl = ClC1CC1Br: addition of hydrogen chloride to the C=C bond, -38.4, -27.3
C#CC1=CC1 + BrBr = C#CC1(Br)CC1Br: addition of bromine to the C=C bond, -43.8, -32.2
C#CC1=CC1 + Cl = C#CC1CC1Cl: addition of hydrogen chloride to the C=C bond, -35.5, -24.5